**Reaction energies, calculated (gas phase, 298.15 K, ±0.03 eV)**

| reaction | heat of reaction (eV) | Gibbs energy of reaction (eV) |
| --- | --- | --- |
| C=CCOC=C + methylcyclobutane (CC1CCC1) → C=COCC=CC1CCC1 + methane (C) | -0.240 | -0.165 |
| C=COCC=CC(C)CC → C=COCC=CC1CCC1 + hydrogen ([H][H]) | 1.500 | 1.190 |
| CC(O)OCC=CC1CCC1 → C=COCC=CC1CCC1 + water (O) | 0.704 | 0.220 |
| C=COCC(Cl)CC1CCC1 → C=COCC=CC1CCC1 + hydrogen chloride (Cl) | 0.650 | 0.168 |
| C=COCCC(O)C1CO1 → C=COCC=CC1CO1 + water (O) | 0.551 | 0.033 |
| C=COC(Cl)C=CC1CO1 + hydrogen chloride (Cl) → C=COCC=CC1CO1 + chlorine (ClCl) | 1.315 | 1.261 |
| methyl vinyl ether (C=COC) + CC=CC1CO1 → C=COCC=CC1CO1 + methane (C) | -0.160 | -0.082 |
| C1=CCC(OCC=CC2CO2)CC1 → C=COCC=CC1CO1 + 1,3-butadiene (C=CC=C) | 1.614 | 0.948 |
| N#CCC=CCOCCCl → C=COCC=CCC#N + hydrogen chloride (Cl) | 0.409 | -0.032 |
| C=COCC1CC=CCC1CC#N → C=COCC=CCC#N + 1,3-butadiene (C=CC=C) | 1.829 | 1.162 |
| C=COCCC(Br)CC#N → C=COCC=CCC#N + hydrogen bromide (Br) | 0.685 | 0.207 |
| C=COCC(Br)C(Br)CC#N → C=COCC=CCC#N + bromine (BrBr) | 1.214 | 0.691 |
| O=C(O)CC=CCOCCCl → C=COCC=CCC(=O)O + hydrogen chloride (Cl) | 0.440 | -0.034 |
| C=COCC=CCC(=O)NC + water (O) → C=COCC=CCC(=O)O + methylamine (CN) | 0.331 | 0.270 |
| CC(O)OCC=CCC(=O)O → C=COCC=CCC(=O)O + water (O) | 0.708 | 0.214 |
| C=COCCCCC(=O)O → C=COCC=CCC(=O)O + hydrogen ([H][H]) | 1.306 | 0.911 |
| C=COCCC(Br)CC(C)=O → C=COCC=CCC(C)=O + hydrogen bromide (Br) | 0.847 | 0.327 |
| C=COCCC(Cl)CC(C)=O → C=COCC=CCC(C)=O + hydrogen chloride (Cl) | 0.727 | 0.209 |
| C=COCC(O)CCC(C)=O → C=COCC=CCC(C)=O + water (O) | 0.572 | 0.032 |
| C=COCC=CCC(C)(O)O → C=COCC=CCC(C)=O + water (O) | 0.240 | -0.316 |
| OCCC=CCOCCO → C=COCC=CCCO + water (O) | 0.202 | -0.268 |
| C=COCC=CCC + methanol (CO) → C=COCC=CCCO + methane (C) | -0.283 | -0.180 |
| CC(O)OCC=CCCO → C=COCC=CCCO + water (O) | 0.754 | 0.235 |
| OCCC=CCOC(Br)CBr → C=COCC=CCCO + bromine (BrBr) | 1.160 | 0.687 |
| C=COCCC(Cl)CF → C=COCC=CCF + hydrogen chloride (Cl) | 0.699 | 0.224 |
| C=COCCC(O)CF → C=COCC=CCF + water (O) | 0.578 | 0.067 |
| C=CCF + C=COCC → C=COCC=CCF + methane (C) | -0.153 | -0.075 |
| FCC=CCOC(Br)CBr → C=COCC=CCF + bromine (BrBr) | 1.215 | 0.713 |
| NCC=CCOC(Br)CBr → C=COCC=CCN + bromine (BrBr) | 1.212 | 0.718 |
| C=COCC(Br)C(Br)CN → C=COCC=CCN + bromine (BrBr) | 1.323 | 0.799 |
| C=COCC=CC(N)Cl + hydrogen chloride (Cl) → C=COCC=CCN + chlorine (ClCl) | 1.495 | 1.464 |
| C=COC(Cl)C=CCN + hydrogen chloride (Cl) → C=COCC=CCN + chlorine (ClCl) | 1.357 | 1.322 |